# Conformers of O=C(Nc1ncon1)c1cncc(/N=N/c2ncno2)c1 (calculated, gas phase, atoms numbered as in the SMILES, hydrogens last, from a machine-learned potential, ±0.004 eV)

{"conformer": "1", "shape": "O1-C2-N3-C4 152°; C2-N3-C4-N5 -173°; O1-C2-C9-C10 -36°; C12-C13-N14-N15 179°; N14-N15-C16-N17 -179°", "relative_energy_ev": 0.000}
{"conformer": "2", "shape": "O1-C2-N3-C4 152°; C2-N3-C4-N5 -177°; O1-C2-C9-C10 -35°; C12-C13-N14-N15 -177°; N14-N15-C16-N17 -176°", "relative_energy_ev": 0.001}
{"conformer": "3", "shape": "O1-C2-N3-C4 149°; C2-N3-C4-N5 -176°; O1-C2-C9-C10 140°; C12-C13-N14-N15 -8°; N14-N15-C16-N17 176°", "relative_energy_ev": 0.050}
{"conformer": "4", "shape": "O1-C2-N3-C4 -155°; C2-N3-C4-N5 16°; O1-C2-C9-C10 -140°; C12-C13-N14-N15 7°; N14-N15-C16-N17 -178°", "relative_energy_ev": 0.062}